**Proton affinities, calculated (gas phase, 298.15 K, ±0.02 eV)**

NCC1CC(CO)OC1=O

ion formed: atom; proton affinity (eV)
[NH3+]CC1CC(CO)OC1=O: N; 9.812
NCC1CC(CO)[OH+]C1=O: O; 8.310
NCC1CC(C[OH2+])OC1=O: O; 8.182

NCC1CC(Cl)OC1=O

[NH3+]CC1CC(Cl)OC1=O: N; 9.462

NCC1CC(F)OC1=O

[NH3+]CC1CC(F)OC1=O: N; 9.442

NCC1CC(N)C(=O)O1

NCC1CC([NH3+])C(=O)O1: N; 9.741
NC1CC(C[NH3+])OC1=O: N; 9.453
NCC1CC(N)C(=[OH+])O1: O; 9.109

NCC1CC(O)C(=O)O1

[NH3+]CC1CC(O)C(=O)O1: N; 9.500
NCC1CC(O)C(=[OH+])O1: O; 8.857

NCC1CC(c2ccccc2)C(=O)O1

[NH3+]CC1CC(c2ccccc2)C(=O)O1: N; 9.401
NCC1CC(c2ccccc2)C(=[OH+])O1: O; 9.140

O=C(O)C1CC(Br)OC1=O

O=C(O)C1CC(Br)OC1=[OH+]: O; 8.520
O=C1OC(Br)CC1C(O)=[OH+]: O; 8.418

O=C(O)C1CC(C(F)(F)F)OC1=O

O=C(O)C1CC(C(F)(F)F)OC1=[OH+]: O; 8.441
O=C1OC(C(F)(F)F)CC1C(O)=[OH+]: O; 8.351